Geometry, computed (gas phase, Å, at the energy minimum)

28
C9H14F2O3
H 0.2039 -0.4777 2.2993
C 1.8346 1.6986 2.1295
C 0.4650 -0.2087 1.2802
H 1.6601 1.2519 3.1093
H -2.0568 -0.1277 0.2735
H 0.2615 -2.0980 0.3320
C 0.1656 -0.8026 -3.3891
C -2.1804 -1.9453 -0.8660
C -1.6569 -1.1416 0.3104
H 1.5304 1.0692 0.0265
O -1.6738 -1.4110 -2.0839
H -0.2283 0.2011 -3.5363
O -0.2029 3.0130 2.3713
H -3.2630 -1.9052 -0.9419
C -0.2814 -1.3993 -2.0706
F 1.5160 -0.7625 -3.4294
H -1.9607 -1.6028 1.2517
H 0.1083 -2.4241 -1.9725
O 0.2391 -0.5901 -1.0594
C 1.2803 0.8209 1.0520
H -0.5786 2.3504 1.7851
H 2.9124 1.8169 1.9970
C -0.1354 -1.0768 0.2248
F -0.2500 -1.5970 -4.4000
C 1.1847 3.0775 2.0959
H 1.3645 3.5491 1.1242
H 1.6148 3.7159 2.8645
H -1.8730 -2.9941 -0.7780
SMILES: OCC/C=C/[C@H]1CCO[C@@H](C(F)F)O1

28
C9H14F2O3
F 3.9053 1.7712 0.7145
C 0.6033 -1.1493 2.1695
O 1.7446 0.1257 -0.0218
H 0.4363 -2.2191 0.3145
H 0.6248 -1.0112 -2.0249
C 3.6780 0.5559 1.2683
H -1.1233 0.0300 -3.2250
C -0.9973 0.2999 -2.1815
H -4.0610 1.3059 -1.0065
C -0.0146 -0.3050 -1.5073
C 0.0088 -1.3328 0.7851
C 2.1856 0.2868 1.2865
H 4.0877 0.5450 2.2772
F 4.3250 -0.3640 0.5279
H -1.0724 -1.4542 0.8610
O 1.9910 -0.8471 2.0763
H 0.0926 -0.3330 2.6950
H -2.1286 2.0958 -2.3441
H 0.5251 -2.0512 2.7696
H -0.1805 0.7626 0.3498
C -3.3490 0.5973 -1.4233
O -3.2636 -0.4681 -0.4918
C -1.9972 1.2730 -1.6383
H -1.6658 1.6974 -0.6920
C 0.3325 -0.1107 -0.0686
H 1.6784 1.1497 1.7480
H -3.7455 0.2411 -2.3790
H -2.6202 -1.0916 -0.8394
SMILES: OCC/C=C\[C@H]1CCO[C@@H](C(F)F)O1

30
C10H17NO2
H 1.6058 1.7076 2.5103
H -0.0348 1.0567 -3.6275
H -0.4859 0.7777 3.2583
H -1.6824 -0.7659 -4.9713
H 0.3128 -1.7906 2.1960
H -2.2853 0.9619 1.7821
C -1.2249 -1.0422 -2.8808
H -2.1079 -1.6682 -2.7291
C -1.4652 -0.1557 -4.0972
C 1.3313 -0.0262 1.2022
H -2.3274 0.4949 -3.9166
C 0.5331 -0.7324 2.3347
N -0.6974 -0.0251 2.6789
H -1.6594 -0.4639 0.9174
O -0.3218 0.6103 -4.4287
C 1.6698 -0.3487 3.2970
O -0.6351 1.3236 0.7007
H 3.1534 0.9233 2.1464
H -1.7872 0.3755 -1.2771
C 2.0902 0.7553 2.2980
H -0.3771 -1.6981 -3.0833
C -1.3881 0.4165 1.5043
C 0.5315 0.7292 0.1463
C -0.9626 -0.2182 -1.6592
H 1.3718 -0.0577 4.3034
C 0.2218 -0.1311 -1.0533
H 2.0042 -0.7376 0.7215
H 1.1403 1.5736 -0.1926
H 2.4198 -1.1347 3.3594
H 1.0565 -0.7098 -1.4401
SMILES: OCC/C=C/[C@H]1OCN[C@@H]2CC[C@@H]21

30
C10H17NO2
C 2.0806 1.6069 -1.1134
H -4.2245 -0.0630 1.4281
C 1.4016 0.2854 -0.6931
H 3.9446 0.4754 -0.8587
H 0.6124 -0.6235 2.2606
C -2.2676 -0.0491 -1.3965
C -0.0066 -0.0868 -0.3017
H -0.4120 0.6433 0.4075
C 2.2742 0.3334 0.5490
C -3.5054 -0.5056 0.7405
H -1.7595 -1.3704 0.9878
H -4.0094 -1.3179 0.2060
H 1.7835 -0.5074 -1.3447
H -2.4413 1.2878 0.2878
H -2.8535 -0.3291 -2.2651
C -0.9622 -0.3361 -1.4186
O -2.4572 -1.0005 1.5450
H 3.9113 1.8712 0.2501
H -3.9116 1.0731 -0.6516
C -3.0362 0.5548 -0.2574
O 0.1508 -1.3580 0.3881
H 2.2336 1.7860 -2.1735
H 1.8139 1.0403 1.2488
H 2.8373 -1.6136 0.6665
H 1.0064 -2.3310 1.9276
N 2.3969 -0.9199 1.2611
H -0.5480 -0.8305 -2.2902
H 1.6112 2.4775 -0.6565
C 3.3064 1.1286 -0.2634
C 1.0302 -1.3213 1.5300
SMILES: OCC/C=C\[C@H]1OCN[C@H]2CC[C@H]12

19
C7H9NOS
C -1.4619 -0.7466 -0.0366
C 0.1444 0.7142 -1.3031
H -1.4062 -0.5409 -2.1067
H -0.3094 1.6118 -3.2602
O 1.0972 -1.6184 1.2419
C -0.1126 -1.4976 1.9567
C -1.0484 -0.4427 1.3688
H -0.5954 -2.4763 1.9407
C -0.9575 -0.2380 -1.1689
C 2.0101 1.7341 -0.6968
H 1.2814 -0.7638 0.8281
H 0.0826 -1.2421 3.0035
H -1.9406 -0.4021 1.9978
N 1.1323 0.8402 -0.3444
H -0.5621 0.5299 1.4257
H -2.2655 -1.4664 -0.1474
C 0.3181 1.5318 -2.3896
H 2.8728 1.9867 -0.1010
S 1.7208 2.4861 -2.2084
SMILES: OCC/C=C\c1cscn1

29
C11H12N4OS
C -0.7373 0.2910 -1.5345
H 1.5622 -1.8023 -4.8105
H 0.4875 -0.5059 -5.3494
C -1.1877 0.1743 4.1823
C -1.3077 0.3017 6.6405
H -0.1299 -1.4927 6.8741
H 0.3149 -0.5825 2.2163
C -0.8241 0.2287 0.5632
N -1.3963 0.4599 2.8379
H -0.9536 0.5107 -3.6708
C 2.4910 0.1231 -4.9275
N -0.0689 -0.1782 -0.4414
H -0.0268 -1.6544 4.2574
H 2.8511 -0.0499 -5.9393
S -1.9226 1.2195 5.3381
C 1.2795 -0.7603 -4.6441
C -0.5178 -0.8580 4.7954
N -1.8521 0.9599 -1.2480
H 1.7381 1.6552 -4.0139
C -0.5874 -0.7785 6.2079
H -2.6269 1.3300 0.6258
N -1.8867 0.9054 0.0950
H 3.3011 -0.1237 -4.2334
C 0.8019 -0.5783 -3.2402
H -1.5063 0.6013 7.6551
H 1.4177 -0.9789 -2.4416
C -0.5780 -0.0088 1.9728
O 2.1716 1.4994 -4.8574
C -0.3066 0.0925 -2.9098
SMILES: OCC/C=C/c1n[nH]c(/C=N/c2cccs2)n1